## Tautomeric equilibria (computed, gas phase, 298.15 K, ±2 kJ/mol)

tautomer A,tautomer B,ΔH (A to B) (kJ/mol),ΔG (A to B) (kJ/mol),B at equilibrium (%)
CSc1cccc(NC(=O)CN)c1,CSc1cccc(N=C(O)CN)c1,57,55,<1
CSc1cccc(NC(=O)CN)c1,CSc1cccc(NC(O)=CN)c1,101,99,<1
CSc1cccc(NC(=O)CN)c1,CSc1cccc(NC(O)C=N)c1,94,94,<1
CSc1cccc(NC(=O)CS(C)(=O)=O)c1,CSc1cccc(N=C(O)CS(C)(=O)=O)c1,56,57,<1
CSc1cccc(NC(=O)CS(C)(=O)=O)c1,CSc1cccc(NC(O)=CS(C)(=O)=O)c1,62,64,<1
CSc1cccc(NC(=O)Cc2ccccc2)c1,CSc1cccc(N=C(O)Cc2ccccc2)c1,51,53,<1
CSc1cccc(NC(=O)Cc2ccccc2)c1,CSc1cccc(NC(O)=Cc2ccccc2)c1,94,95,<1
Cc1cccc(NC(=O)CC#N)c1,Cc1cccc(NC(O)=CC#N)c1,62,63,<1
Cc1cccc(NC(=O)CC#N)c1,Cc1cccc(N=C(O)CC#N)c1,55,55,<1
Cc1cccc(NC(=O)CC(C)C)c1,Cc1cccc(NC(O)=CC(C)C)c1,102,101,<1
Cc1cccc(NC(=O)CC(C)C)c1,Cc1cccc(N=C(O)CC(C)C)c1,46,46,<1
Cc1cccc(NC(=O)CC(F)(F)F)c1,Cc1cccc(NC(O)=CC(F)(F)F)c1,84,84,<1
Cc1cccc(NC(=O)CC(F)(F)F)c1,Cc1cccc(N=C(O)CC(F)(F)F)c1,46,47,<1
Cc1cccc(NC(=O)CC(N)=O)c1,Cc1cccc(NC(O)=CC(=N)O)c1,97,101,<1
Cc1cccc(NC(=O)CC(N)=O)c1,Cc1cccc(N=C(O)CC(N)=O)c1,52,53,<1
Cc1cccc(NC(=O)CC(N)=O)c1,Cc1cccc(N=C(O)C=C(N)O)c1,85,89,<1
Cc1cccc(NC(=O)CC(N)=O)c1,Cc1cccc(NC(O)=CC(N)=O)c1,37,41,<1
Cc1cccc(NC(=O)CCN)c1,Cc1cccc(NC(O)=CCN)c1,88,89,<1
Cc1cccc(NC(=O)CCN)c1,Cc1cccc(N=C(O)CCN)c1,52,52,<1
Cc1cccc(NC(=O)CCc2ccccc2)c1,Cc1cccc(N=C(O)CCc2ccccc2)c1,49,48,<1
Cc1cccc(NC(=O)CCc2ccccc2)c1,Cc1cccc(NC(O)=CCc2ccccc2)c1,104,103,<1
Cc1cccc(NC(=O)CCl)c1,Cc1cccc(N=C(O)CCl)c1,55,57,<1
Cc1cccc(NC(=O)CCl)c1,Cc1cccc(NC(O)=CCl)c1,96,97,<1
Cc1cccc(NC(=O)CF)c1,Cc1cccc(N=C(O)CF)c1,63,62,<1
Cc1cccc(NC(=O)CF)c1,Cc1cccc(NC(O)=CF)c1,116,115,<1
Cc1cccc(NC(=O)CO)c1,Cc1cccc(N=C(O)CO)c1,46,47,<1
Cc1cccc(NC(=O)CO)c1,Cc1cccc(NC(O)C=O)c1,70,71,<1
Cc1cccc(NC(=O)CO)c1,Cc1cccc(NC(O)=CO)c1,98,98,<1